Computed bond strengths (gas phase, 298.15 K, ±0.5 kcal/mol)

CC=NCC(N)=O

bond	radicals formed	bond dissociation enthalpy (kcal/mol)
C-N	CC=[N] + [CH2]C(N)=O	73.5
C-C	[CH2]N=CC + N[C]=O	77.5
C-H	CC=N[CH]C(N)=O + hydrogen atom ([H])	84.0
C-H	[CH2]C=NCC(N)=O + hydrogen atom ([H])	91.0
C-C	methyl radical ([CH3]) + [CH]=NCC(N)=O	92.6
C-H	C[C]=NCC(N)=O + hydrogen atom ([H])	98.0
C-N	CC=NC[C]=O + amino radical ([NH2])	102.3
N-H	CC=NCC([NH])=O + hydrogen atom ([H])	116.1

COC(=O)C1CCC(Cc2ccccc2)CC1

bond	radicals formed	bond dissociation enthalpy (kcal/mol)
C-C	COC(=O)C1CC[CH]CC1 + benzyl radical ([CH2]c1ccccc1)	77.7
C-O	methyl radical ([CH3]) + [O]C(=O)C1CCC(Cc2ccccc2)CC1	87.0
C-H	COC(=O)C1CCC([CH]c2ccccc2)CC1 + hydrogen atom ([H])	88.5
C-H	COC(=O)[C]1CCC(Cc2ccccc2)CC1 + hydrogen atom ([H])	91.1
C-C	CO[C]=O + [CH]1CCC(Cc2ccccc2)CC1	93.0
C-H	COC(=O)C1CC[C](Cc2ccccc2)CC1 + hydrogen atom ([H])	97.6
C-H	[CH2]OC(=O)C1CCC(Cc2ccccc2)CC1 + hydrogen atom ([H])	99.3
C-H	COC(=O)C1C[CH]C(Cc2ccccc2)CC1 + hydrogen atom ([H])	99.5
C-H	COC(=O)C1[CH]CC(Cc2ccccc2)CC1 + hydrogen atom ([H])	99.8
C-O	methoxy radical (C[O]) + O=[C]C1CCC(Cc2ccccc2)CC1	100.1
C-C	[CH2]C1CCC(C(=O)OC)CC1 + phenyl radical ([c]1ccccc1)	103.4
C-H	COC(=O)C1CCC(Cc2[c]cccc2)CC1 + hydrogen atom ([H])	112.4
C-H	COC(=O)C1CCC(Cc2c[c]ccc2)CC1 + hydrogen atom ([H])	112.4
C-H	COC(=O)C1CCC(Cc2cc[c]cc2)CC1 + hydrogen atom ([H])	112.9

[N-]=[N+]=CCBr

bond	radicals formed	bond dissociation enthalpy (kcal/mol)
C-Br	[CH2]C=[N+]=[N-] + bromine atom ([Br])	53.5
C-H	[N-]=[N+]=C[CH]Br + hydrogen atom ([H])	78.7
C-C	[CH]=[N+]=[N-] + [CH2]Br	86.9
C-H	[N-]=[N+]=[C]CBr + hydrogen atom ([H])	97.7

CSCNC(=O)NCC(N)=O

bond	radicals formed	bond dissociation enthalpy (kcal/mol)
C-S	C[S] + [CH2]NC(=O)NCC(N)=O	68.0
C-S	methyl radical ([CH3]) + NC(=O)CNC(=O)NC[S]	75.1
C-C	[CH2]NC(=O)NCSC + N[C]=O	83.0
C-H	CSCNC(=O)N[CH]C(N)=O + hydrogen atom ([H])	84.4
C-N	[CH2]SC + [NH]C(=O)NCC(N)=O	84.8
C-N	CSCNC([NH])=O + [CH2]C(N)=O	89.6
C-H	CS[CH]NC(=O)NCC(N)=O + hydrogen atom ([H])	91.8
C-N	CSCN[C]=O + [NH]CC(N)=O	94.1
C-H	[CH2]SCNC(=O)NCC(N)=O + hydrogen atom ([H])	94.5
C-N	CSC[NH] + NC(=O)CN[C]=O	95.9
C-N	CSCNC(=O)NC[C]=O + amino radical ([NH2])	100.8
N-H	CSC[N]C(=O)NCC(N)=O + hydrogen atom ([H])	102.0
N-H	CSCNC(=O)[N]CC(N)=O + hydrogen atom ([H])	102.8
N-H	CSCNC(=O)NCC([NH])=O + hydrogen atom ([H])	114.0

CSCCCC(=O)N=[N+]=[N-]

bond	radicals formed	bond dissociation enthalpy (kcal/mol)
C-S	methyl radical ([CH3]) + [N-]=[N+]=NC(=O)CCC[S]	73.9
C-S	C[S] + [CH2]CCC(=O)N=[N+]=[N-]	74.3
C-N	CSCCC[C]=O + [N]=[N+]=[N-]	79.4
C-C	[CH2]SC + [CH2]CC(=O)N=[N+]=[N-]	83.0
C-C	[CH2]CSC + [CH2]C(=O)N=[N+]=[N-]	85.5
C-C	[CH2]CCSC + [N-]=[N+]=N[C]=O	91.6
C-H	CSCC[CH]C(=O)N=[N+]=[N-] + hydrogen atom ([H])	93.0
C-H	CS[CH]CCC(=O)N=[N+]=[N-] + hydrogen atom ([H])	93.6
C-H	[CH2]SCCCC(=O)N=[N+]=[N-] + hydrogen atom ([H])	93.9
C-H	CSC[CH]CC(=O)N=[N+]=[N-] + hydrogen atom ([H])	98.5

CC1(c2ccccc2)OCCO1

bond	radicals formed	bond dissociation enthalpy (kcal/mol)
C-C	methyl radical ([CH3]) + c1ccc([C]2OCCO2)cc1	77.9
C-H	CC1(c2ccccc2)O[CH]CO1 + hydrogen atom ([H])	95.6
C-C	C[C]1OCCO1 + phenyl radical ([c]1ccccc1)	98.9
C-H	[CH2]C1(c2ccccc2)OCCO1 + hydrogen atom ([H])	104.7
C-H	CC1(c2c[c]ccc2)OCCO1 + hydrogen atom ([H])	112.5
C-H	CC1(c2cc[c]cc2)OCCO1 + hydrogen atom ([H])	112.8
C-H	CC1(c2[c]cccc2)OCCO1 + hydrogen atom ([H])	113.4

OCCC(Br)CCc1ccco1

bond	radicals formed	bond dissociation enthalpy (kcal/mol)
C-Br	OCC[CH]CCc1ccco1 + bromine atom ([Br])	70.3
C-C	[CH2]C(Br)CCO + [CH2]c1ccco1	72.8
C-C	[CH2]O + [CH2]C(Br)CCc1ccco1	85.3
C-H	OCCC(Br)C[CH]c1ccco1 + hydrogen atom ([H])	85.4
C-C	[CH2]CO + Br[CH]CCc1ccco1	89.9
C-C	OCC[CH]Br + [CH2]Cc1ccco1	91.0
C-O	hydroxyl radical ([OH]) + [CH2]CC(Br)CCc1ccco1	94.1
C-H	O[CH]CC(Br)CCc1ccco1 + hydrogen atom ([H])	94.4
C-H	OCCC(Br)[CH]Cc1ccco1 + hydrogen atom ([H])	95.5
C-H	OC[CH]C(Br)CCc1ccco1 + hydrogen atom ([H])	97.8
C-H	OCC[C](Br)CCc1ccco1 + hydrogen atom ([H])	98.1
O-H	[O]CCC(Br)CCc1ccco1 + hydrogen atom ([H])	104.3
C-C	[CH2]CC(Br)CCO + [c]1ccco1	112.8
C-H	OCCC(Br)CCc1cc[c]o1 + hydrogen atom ([H])	118.9
C-H	OCCC(Br)CCc1c[c]co1 + hydrogen atom ([H])	119.0
C-H	OCCC(Br)CCc1[c]cco1 + hydrogen atom ([H])	120.0

NC(C=O)C(=O)NCO

bond	radicals formed	bond dissociation enthalpy (kcal/mol)
C-C	N[CH]C=O + O=[C]NCO	66.9
C-C	N[CH]C(=O)NCO + formyl radical ([CH]=O)	71.0
C-H	N[C](C=O)C(=O)NCO + hydrogen atom ([H])	71.6
C-N	amino radical ([NH2]) + O=C[CH]C(=O)NCO	79.4
C-O	[CH2]NC(=O)C(N)C=O + hydroxyl radical ([OH])	91.8
C-H	NC(C=O)C(=O)N[CH]O + hydrogen atom ([H])	91.9
C-H	NC([C]=O)C(=O)NCO + hydrogen atom ([H])	93.2
N-H	[NH]C(C=O)C(=O)NCO + hydrogen atom ([H])	102.2
C-N	NC([C]=O)C=O + [NH]CO	102.4
C-N	[NH]C(=O)C(N)C=O + [CH2]O	102.9
O-H	NC(C=O)C(=O)NC[O] + hydrogen atom ([H])	107.3
N-H	NC(C=O)C(=O)[N]CO + hydrogen atom ([H])	113.8